**Computed electron affinities of radicals (isolated molecules, 298.15 K, ±0.5 kcal/mol)**

radical: anion; electron affinity (kcal/mol)
[CH2]C(=O)NCC(N)CN: [CH2-]C(=O)NCC(N)CN; 40.6
CC(=O)NCC([NH])CN: CC(=O)NCC([NH-])CN; 39.0